## Calculated isomers (gas phase, 298.15 K)

### C4H9BrN2O3S (±0.02 eV)

| isomer | ΔH relative to the lowest isomer listed (eV) |
| --- | --- |
| CS(=O)(=O)CNC(=O)NCBr | 0.000 |
| CS(=O)(=O)CNC(=O)[C@H](N)Br | 0.163 |
| CS(=O)(=O)[C@H](N)C(=O)NCBr | 0.206 |
| CC(=O)NCNS(=O)(=O)CBr | 0.209 |
| CC(=O)NCS(=O)(=O)NCBr | 0.266 |

### C12H9N3O3 (±0.012 eV)

| isomer | ΔH relative to the lowest isomer listed (eV) |
| --- | --- |
| O=CNC(=O)c1cc2ncccc2cc1/C=N/O | 0.000 |
| O=CNC(=O)c1cc2ncccc2cc1/C=N\O | 0.071 |

### C13H19BN2O4 (±0.04 eV)

| isomer | ΔH relative to the lowest isomer listed (eV) |
| --- | --- |
| O=C(Nc1cccc(B(O)O)c1)N[C@H]1CCCCCO1 | 0.000 |
| C[C@H]1C[C@H](B(O)O)O[C@H](C)[C@@H]1NC(=O)c1cccnc1 | 0.047 |

### C11H13FO2 (±0.01 eV)

| isomer | ΔH relative to the lowest isomer listed (eV) |
| --- | --- |
| OCC/C=C\[C@H](O)c1ccc(F)cc1 | 0.000 |
| OCC/C=C/[C@H](O)c1ccc(F)cc1 | 0.012 |

### C7H6F3N3O2S (±0.011 eV)

| isomer | ΔH relative to the lowest isomer listed (eV) |
| --- | --- |
| NS(=O)(=O)/C=C/c1ccnc(C(F)(F)F)n1 | 0.000 |
| NS(=O)(=O)/C=C\c1ccnc(C(F)(F)F)n1 | 0.110 |

### C8H13NOS (±0.009 eV)

| isomer | ΔH relative to the lowest isomer listed (eV) |
| --- | --- |
| C[S@](=O)/C=C/C=C/C=C/CN | 0.000 |
| C[S@](=O)/C=C/C=C\C=C\CN | 0.048 |
| C[S@](=O)/C=C/C=C/C=C\CN | 0.063 |
| C[S@](=O)\C=C/C=C/C=C/CN | 0.105 |

### C9H9N7O3 (±0.013 eV)

| isomer | ΔH relative to the lowest isomer listed (eV) |
| --- | --- |
| COC(=O)c1cc(NN)c(/N=C/c2nnco2)nn1 | 0.000 |
| COC(=O)c1cc(NN)c(/N=C\c2nnco2)nn1 | 0.201 |

### C13H24O (±0.03 eV)

| isomer | ΔH relative to the lowest isomer listed (eV) |
| --- | --- |
| CC(C)[C@H]1C[C@@H](C(C)(C)C)CCC1=O | 0.000 |
| CC(C)[C@H]1CCC(=O)[C@@H](C(C)(C)C)C1 | 0.028 |
| CC(C)(C)[C@H]1CCC[C@H]2CC[C@H](O)[C@H]21 | 0.178 |
| CC(=O)C[C@H](C)[C@@H]1CCC[C@@H](C)CC1 | 0.279 |
| CCO[C@H]1CCCC[C@@H]2CCCC[C@H]21 | 0.500 |
| CO[C@H]1C[C@H](C)[C@@H]2C[C@H](C(C)C)C[C@@H]21 | 0.548 |